Bond dissociation enthalpies (computed, gas phase, 298.15 K, some bonds left out, machine-learned potential, ±0.02 eV)

**CC#CCOOC(C)=O**

| bond | radicals formed | bond dissociation enthalpy (eV) |
| --- | --- | --- |
| C-C | methyl radical, [CH3] + [C]#CCOOC(C)=O | 5.479 |
| C-O | [CH2]C#CC + CC(=O)O[O] | 2.672 |
| O-O | CC#CC[O] + CC([O])=O | 1.571 |
| C-O | CC#CCO[O] + acetyl radical, C[C]=O | 3.370 |
| C-H | [CH2]C#CCOOC(C)=O + hydrogen atom, [H] | 3.964 |
| C-H | [CH2]C(=O)OOCC#CC + hydrogen atom, [H] | 4.288 |

**CC(=O)CNOC(C)=O**

| bond | radicals formed | bond dissociation enthalpy (eV) |
| --- | --- | --- |
| C-C | methyl radical, [CH3] + CC(=O)ONC[C]=O | 3.680 |
| C-C | acetyl radical, C[C]=O + [CH2]NOC(C)=O | 3.418 |
| C-N | [CH2]C(C)=O + CC(=O)O[NH] | 2.979 |
| N-O | CC(=O)C[NH] + CC([O])=O | 2.413 |
| C-O | CC(=O)CN[O] + acetyl radical, C[C]=O | 2.985 |
| C-C | CC(=O)CNO[C]=O + methyl radical, [CH3] | 4.067 |
| C-H | [CH2]C(=O)CNOC(C)=O + hydrogen atom, [H] | 4.163 |
| C-H | CC(=O)[CH]NOC(C)=O + hydrogen atom, [H] | 3.631 |
| N-H | CC(=O)C[N]OC(C)=O + hydrogen atom, [H] | 3.875 |
| C-H | [CH2]C(=O)ONCC(C)=O + hydrogen atom, [H] | 4.279 |

**CC(=O)ONCCF**

| bond | radicals formed | bond dissociation enthalpy (eV) |
| --- | --- | --- |
| C-C | methyl radical, [CH3] + O=[C]ONCCF | 4.071 |
| C-O | acetyl radical, C[C]=O + [O]NCCF | 2.966 |
| N-O | CC([O])=O + [NH]CCF | 2.448 |
| C-N | CC(=O)O[NH] + [CH2]CF | 3.259 |
| C-C | [CH2]NOC(C)=O + [CH2]F | 3.787 |
| C-F | [CH2]CNOC(C)=O + fluorine atom, [F] | 4.877 |
| C-H | [CH2]C(=O)ONCCF + hydrogen atom, [H] | 4.289 |
| N-H | CC(=O)O[N]CCF + hydrogen atom, [H] | 3.804 |
| C-H | CC(=O)ON[CH]CF + hydrogen atom, [H] | 4.089 |
| C-H | CC(=O)ONC[CH]F + hydrogen atom, [H] | 4.327 |

**CCOC1CCCCO1**

| bond | radicals formed | bond dissociation enthalpy (eV) |
| --- | --- | --- |
| C-C | methyl radical, [CH3] + [CH2]OC1CCCCO1 | 3.809 |
| C-O | ethyl radical, [CH2]C + [O]C1CCCCO1 | 3.749 |
| C-O | CC[O] + [CH]1CCCCO1 | 3.949 |
| C-H | [CH2]COC1CCCCO1 + hydrogen atom, [H] | 4.442 |
| C-H | C[CH]OC1CCCCO1 + hydrogen atom, [H] | 4.143 |
| C-H | CCO[C]1CCCCO1 + hydrogen atom, [H] | 4.139 |
| C-H | CCOC1[CH]CCCO1 + hydrogen atom, [H] | 4.392 |
| C-H | CCOC1C[CH]CCO1 + hydrogen atom, [H] | 4.323 |
| C-H | CCOC1CC[CH]CO1 + hydrogen atom, [H] | 4.342 |
| C-H | CCOC1CCC[CH]O1 + hydrogen atom, [H] | 4.197 |

**C#CCCC(C)C(=O)O**

| bond | radicals formed | bond dissociation enthalpy (eV) |
| --- | --- | --- |
| C-C | [C]#C + [CH2]CC(C)C(=O)O | 5.459 |
| C-C | C#C[CH2] + [CH2]C(C)C(=O)O | 3.459 |
| C-C | C#CC[CH2] + C[CH]C(=O)O | 3.614 |
| C-C | C#CCC[CH]C(=O)O + methyl radical, [CH3] | 3.634 |
| C-C | C#CCC[CH]C + O=[C]O | 3.984 |
| C-O | C#CCCC(C)[C]=O + hydroxyl radical, [OH] | 4.748 |
| C-H | [C]#CCCC(C)C(=O)O + hydrogen atom, [H] | 5.771 |
| C-H | C#C[CH]CC(C)C(=O)O + hydrogen atom, [H] | 3.889 |
| C-H | C#CC[CH]C(C)C(=O)O + hydrogen atom, [H] | 4.387 |
| C-H | C#CCC[C](C)C(=O)O + hydrogen atom, [H] | 3.935 |
| C-H | C#CCCC([CH2])C(=O)O + hydrogen atom, [H] | 4.456 |
| O-H | C#CCCC(C)C([O])=O + hydrogen atom, [H] | 4.758 |

**CC(C)N1CCCC1F**

| bond | radicals formed | bond dissociation enthalpy (eV) |
| --- | --- | --- |
| C-N | isopropyl radical, C[CH]C + FC1CCC[N]1 | 3.627 |
| C-F | CC(C)N1[CH]CCC1 + fluorine atom, [F] | 4.913 |
| C-H | [CH2]C(C)N1CCCC1F + hydrogen atom, [H] | 4.417 |
| C-H | C[C](C)N1CCCC1F + hydrogen atom, [H] | 3.976 |
| C-H | CC(C)N1[CH]CCC1F + hydrogen atom, [H] | 4.000 |
| C-H | CC(C)N1C[CH]CC1F + hydrogen atom, [H] | 4.227 |
| C-H | CC(C)N1CC[CH]C1F + hydrogen atom, [H] | 4.260 |
| C-H | CC(C)N1CCC[C]1F + hydrogen atom, [H] | 4.244 |

**CC(C)(C)COCO**

| bond | radicals formed | bond dissociation enthalpy (eV) |
| --- | --- | --- |
| C-C | methyl radical, [CH3] + C[C](C)COCO | 3.838 |
| C-C | tert-butyl radical, C[C](C)C + [CH2]OCO | 3.704 |
| C-O | [CH2]C(C)(C)C + [O]CO | 3.729 |
| C-O | CC(C)(C)C[O] + [CH2]O | 3.844 |
| C-O | [CH2]OCC(C)(C)C + hydroxyl radical, [OH] | 4.229 |
| C-H | [CH2]C(C)(C)COCO + hydrogen atom, [H] | 4.450 |
| C-H | CC(C)(C)[CH]OCO + hydrogen atom, [H] | 4.189 |
| C-H | CC(C)(C)CO[CH]O + hydrogen atom, [H] | 4.171 |
| O-H | CC(C)(C)COC[O] + hydrogen atom, [H] | 4.553 |

**C=Cc1ccnc(O)c1**

| bond | radicals formed | bond dissociation enthalpy (eV) |
| --- | --- | --- |
| C-C | vinyl radical, [CH]=C + Oc1c[c]ccn1 | 5.031 |
| C-O | C=Cc1c[c]ncc1 + hydroxyl radical, [OH] | 4.997 |
| C-H | [CH]=Cc1ccnc(O)c1 + hydrogen atom, [H] | 4.818 |
| C-H | C=[C]c1ccnc(O)c1 + hydrogen atom, [H] | 4.523 |
| C-H | C=Cc1[c]cnc(O)c1 + hydrogen atom, [H] | 4.955 |
| C-H | C=Cc1c[c]nc(O)c1 + hydrogen atom, [H] | 4.720 |
| O-H | C=Cc1ccnc([O])c1 + hydrogen atom, [H] | 4.215 |
| C-H | C=Cc1[c]c(O)ncc1 + hydrogen atom, [H] | 4.973 |